Deprotonation enthalpies, computed (gas phase, 298.15 K, ±0.02 eV)

**CCc1cccc(NCC(=O)O)c1**

ion formed                atom  deprotonation enthalpy (eV)
CCc1cccc(NCC(=O)[O-])c1   O     14.441
CCc1cccc([N-]CC(=O)O)c1   N     14.915
CCc1cccc(N[CH-]C(=O)O)c1  C     15.564

**CCc1cccc(NCC(C)(C)C)c1**

ion formed                 atom  deprotonation enthalpy (eV)
CCc1cccc([N-]CC(C)(C)C)c1  N     15.634